Isomers, calculated (isolated molecules, 298.15 K)

**C6H8OS (±0.4 kcal/mol)**

isomer	relative enthalpy (kcal/mol)
CSCC#CCC=O	15.9
CC#CCC(=O)CS	6.2
CC#CCSC(C)=O	0.0

**C13H16O2 (±0.7 kcal/mol)**

isomer	relative enthalpy (kcal/mol)
COc1ccc([C@H]2C[C@H]2/C=C/CO)cc1	38.9
OCC/C=C/[C@H]1C[C@H]1Oc1ccccc1	36.2
c1ccc(O[C@H]2CC[C@@H]([C@H]3CO3)C2)cc1	26.7
O=C[C@@H]1CC[C@@H](Oc2ccccc2)CC1	0.0

**C13H22N2O4S (±0.9 kcal/mol)**

isomer	relative enthalpy (kcal/mol)
C[C@H]1C[C@H](C(=O)O)[C@H]2CNCC[C@H]2CS[C@H]1C[N+](=O)[O-]	9.7
CC(=O)N[C@H]1CCC[C@@H](OC2([N+](=O)[O-])CCCCC2)S1	0.0